Computed reaction thermochemistry (isolated molecules, 298.15 K, ±0.6 kcal/mol)

reaction	type	reaction enthalpy (kcal/mol)
CC(O)(O)O + C -> CC + OC(O)O	exchange of groups with methane	8.6
CC(O)(O)O + ClCl -> OC(O)(O)CCl + Cl	chlorination of a saturated carbon	-27.2
CC(O)(O)O -> C=C(O)O + O	loss of water	20.8
CC(O)(O)OC(F)(F)F + ClCl -> OC(O)(CCl)OC(F)(F)F + Cl	chlorination of a saturated carbon	-26.2
CC(O)(O)OC(F)(F)F -> C=C(O)OC(F)(F)F + O	loss of water	24.2
CC(O)(O)OC(F)(F)F + C -> CC + OC(O)OC(F)(F)F	exchange of groups with methane	8.4
CC(O)(O)S(C)(=O)=O + ClCl -> CS(=O)(=O)C(O)(O)CCl + Cl	chlorination of a saturated carbon	-25.3
CC(O)(O)S(C)(=O)=O -> C=C(O)S(C)(=O)=O + O	loss of water	18.9
CC(O)(O)S(C)(=O)=O + C -> CC + CS(=O)(=O)C(O)O	exchange of groups with methane	10.2
CC(O)(O)S(C)(=O)=O + ClCl -> CC(O)(O)S(=O)(=O)CCl + Cl	chlorination of a saturated carbon	-21.5
CC(O)(O)[Si](C)(C)C + C -> CC + C[Si](C)(C)C(O)O	exchange of groups with methane	8.6
CC(O)(O)[Si](C)(C)C -> C=C(O)[Si](C)(C)C + O	loss of water	13.6
CC(O)(O)[Si](C)(C)C + ClCl -> CC(O)(O)[Si](C)(C)CCl + Cl	chlorination of a saturated carbon	-26.4
CC(O)(O)[Si](C)(C)C + ClCl -> C[Si](C)(C)C(O)(O)CCl + Cl	chlorination of a saturated carbon	-29.1